Bonds broken and formed (computed, isolated molecules, 298.15 K, bond dissociation enthalpies in kJ/mol, from a machine-learned potential, ±2 kJ/mol)

O=C(O)N1CCC(Cc2ccccc2)CC1=O + ClCl → ClCc1ccccc1 + O=C(O)N1CCC(Cl)CC1=O
Broken: C-C in O=C(O)N1CCC(Cc2ccccc2)CC1=O 320.7, Cl-Cl in ClCl 242.0
Formed: C-Cl in ClCc1ccccc1 299.6, C-Cl in O=C(O)N1CCC(Cl)CC1=O 346.2
ΔH = 562.7 - 645.8 = -83.1 kJ/mol

O=C1CC(Br)CCN1Br + N → NBr + O=C1CC(Br)CCN1
Broken: Br-N in O=C1CC(Br)CCN1Br 226.3, N-H in N 448.6
Formed: Br-N in NBr 217.8, N-H in O=C1CC(Br)CCN1 452.5
ΔH = 674.9 - 670.3 = 4.6 kJ/mol